Reaction energies (calculated, isolated molecules, 298.15 K, machine-learned potential, ±0.8 kcal/mol)

reaction,type,ΔH (kcal/mol),Gibbs energy of reaction (kcal/mol),log10 K
CC(=O)NC1CCN(CO)C(=O)C1 + C -> CC + O=CNC1CCN(CO)C(=O)C1,exchange of groups with methane,9.1,8.8,-6.5
CC(=O)NC1CCN(CO)C(=O)C1 + O -> CC(=O)O + NC1CCN(CO)C(=O)C1,hydrolysis of the C(=O)-N bond,5.3,4.0,-2.9
CC(=O)NC1CCN(N(C)C)C(=O)C1 + O -> CC(=O)O + CN(C)N1CCC(N)CC1=O,hydrolysis of the C(=O)-N bond,5.2,4.0,-2.9
CC(=O)NC1CCN(N(C)C)C(=O)C1 + ClCl -> CC(=O)NC1CCN(N(C)C)C(=O)C1Cl + Cl,chlorination of a saturated carbon,-27.8,-27.2,19.9
CC(=O)NC1CCN(N)C(=O)C1 + O -> CC(=O)O + NC1CCN(N)C(=O)C1,hydrolysis of the C(=O)-N bond,5.0,4.3,-3.1
CC(=O)NC1CCN(N)C(=O)C1 + ClCl -> CC(=O)NC1CC(=O)N(N)C(Cl)C1 + Cl,chlorination of a saturated carbon,-32.3,-30.9,22.6
CC(=O)NC1CCN(O)C(=O)C1 + C -> CC + O=CNC1CCN(O)C(=O)C1,exchange of groups with methane,8.7,8.8,-6.5
CC(=O)NC1CCN(O)C(=O)C1 + ClCl -> O=C(CCl)NC1CCN(O)C(=O)C1 + Cl,chlorination of a saturated carbon,-27.1,-25.4,18.6
CC(=O)NC1CCN(OC(C)=O)C(=O)C1 + C -> CC + CC(=O)NC1CCN(OC=O)C(=O)C1,exchange of groups with methane,14.1,12.9,-9.4
CC(=O)NC1CCN(OC(C)=O)C(=O)C1 + O -> CC(=O)O + CC(=O)ON1CCC(N)CC1=O,hydrolysis of the C(=O)-N bond,7.0,5.5,-4.0
CC(=O)NC1CCN([N+](=O)[O-])C(=O)C1 + ClCl -> CC(=O)NC1(Cl)CCN([N+](=O)[O-])C(=O)C1 + Cl,chlorination of a saturated carbon,-29.3,-28.3,20.8
CC(=O)NC1CCN([N+](=O)[O-])C(=O)C1 + ClCl -> CC(=O)NC1CC(=O)N([N+](=O)[O-])CC1Cl + Cl,chlorination of a saturated carbon,-29.1,-28.5,20.9
CC(=O)NN1CCC(C(=O)O)CC1=O + ClCl -> O=C(CCl)NN1CCC(C(=O)O)CC1=O + Cl,chlorination of a saturated carbon,-25.1,-24.0,17.6
CC(=O)NN1CCC(C(=O)O)CC1=O + O -> CC(=O)O + NN1CCC(C(=O)O)CC1=O,hydrolysis of the C(=O)-N bond,2.3,0.2,-0.1
CC(=O)NN1CCC(C(C)=O)CC1=O + [H][H] -> CC(=O)NN1CCC(C(C)O)CC1=O,hydrogenation of the C=O bond,-14.2,-4.8,3.6
CC(=O)NN1CCC(C(C)=O)CC1=O + O -> CC(=O)NN1CCC(C(C)(O)O)CC1=O,hydration of the carbonyl group,-6.3,7.3,-5.3
CC(=O)NN1CCC(C(C)C)CC1=O + ClCl -> CC(C)C1CCN(NC(=O)CCl)C(=O)C1 + Cl,chlorination of a saturated carbon,-25.4,-24.1,17.7
CC(=O)NN1CCC(C(C)C)CC1=O + O -> CC(=O)O + CC(C)C1CCN(N)C(=O)C1,hydrolysis of the C(=O)-N bond,2.1,0.0,-0.0
CC(=O)NN1CCC(C)CC1=O + O -> CC(=O)O + CC1CCN(N)C(=O)C1,hydrolysis of the C(=O)-N bond,2.3,0.1,-0.1
CC(=O)NN1CCC(C)CC1=O + ClCl -> CC1CCN(NC(=O)CCl)C(=O)C1 + Cl,chlorination of a saturated carbon,-25.3,-24.2,17.7
CC(=O)NN1CCC(C2CC2)CC1=O + [H][H] -> CC(=O)NN1CCC(C(C)C)CC1=O,opening of the three-membered ring with hydrogen,-35.9,-28.0,20.5
CC(=O)NN1CCC(C2CC2)CC1=O + C -> CC + O=CNN1CCC(C2CC2)CC1=O,exchange of groups with methane,9.6,9.2,-6.8
CC(=O)NN1CCC(C=O)CC1=O + CN -> CN=CC1CCN(NC(C)=O)C(=O)C1 + O,imine formation with methylamine,-5.7,-4.3,3.1
CC(=O)NN1CCC(C=O)CC1=O + CO -> COC(O)C1CCN(NC(C)=O)C(=O)C1,addition of methanol to the carbonyl group,-13.5,-0.1,0.1